Calculated conformers (isolated molecules, atoms numbered as in the SMILES, hydrogens last, machine-learned potential, ±0.1 kcal/mol)

**O=C(O)CN(CS)c1ncc(CO)c(S)n1**

conformer,shape,relative energy (kcal/mol)
1,O1-C2-O3-H17 0°; O1-C2-C4-N5 -2°; C2-C4-N5-C6 77°; C4-N5-C6-S7 81°; N5-C6-S7-H22 71°,0.00
2,O1-C2-O3-H17 0°; O1-C2-C4-N5 -2°; C2-C4-N5-C6 76°; C4-N5-C6-S7 81°; N5-C6-S7-H22 69°,0.61
3,O1-C2-O3-H17 0°; O1-C2-C4-N5 -4°; C2-C4-N5-C6 78°; C4-N5-C6-S7 81°; N5-C6-S7-H22 71°,0.73
4,O1-C2-O3-H17 0°; O1-C2-C4-N5 -3°; C2-C4-N5-C6 78°; C4-N5-C6-S7 79°; N5-C6-S7-H22 71°,1.39
5,O1-C2-O3-H17 -2°; O1-C2-C4-N5 152°; C2-C4-N5-C6 129°; C4-N5-C6-S7 78°; N5-C6-S7-H22 72°,1.89

**C=C[C@@H](OC/C=C/[S@@](C)=O)C(F)F**

conformer,shape,relative energy (kcal/mol)
1,C1-C2-C3-O4 5°; C2-C3-O4-C5 -138°; C3-O4-C5-C6 71°; O4-C5-C6-C7 -122°; C6-C7-S8-C9 -118°,0.00
2,C1-C2-C3-O4 127°; C2-C3-O4-C5 -73°; C3-O4-C5-C6 179°; O4-C5-C6-C7 -2°; C6-C7-S8-C9 -118°,0.10
3,C1-C2-C3-O4 126°; C2-C3-O4-C5 -68°; C3-O4-C5-C6 -174°; O4-C5-C6-C7 -125°; C6-C7-S8-C9 -117°,0.97
4,C1-C2-C3-O4 16°; C2-C3-O4-C5 68°; C3-O4-C5-C6 -158°; O4-C5-C6-C7 3°; C6-C7-S8-C9 -118°,1.42
5,C1-C2-C3-O4 124°; C2-C3-O4-C5 -71°; C3-O4-C5-C6 178°; O4-C5-C6-C7 -1°; C6-C7-S8-C9 122°,1.43

**C=C[C@@H](OC/C=C/[S@](C)=O)C(F)F**

conformer,shape,relative energy (kcal/mol)
1,C1-C2-C3-O4 -9°; C2-C3-O4-C5 -82°; C3-O4-C5-C6 -85°; O4-C5-C6-C7 -4°; C6-C7-S8-C9 119°,0.00
2,C1-C2-C3-O4 122°; C2-C3-O4-C5 -77°; C3-O4-C5-C6 -82°; O4-C5-C6-C7 -5°; C6-C7-S8-C9 119°,0.25
3,C1-C2-C3-O4 123°; C2-C3-O4-C5 -72°; C3-O4-C5-C6 -82°; O4-C5-C6-C7 -10°; C6-C7-S8-C9 117°,1.42
4,C1-C2-C3-O4 125°; C2-C3-O4-C5 -74°; C3-O4-C5-C6 179°; O4-C5-C6-C7 1°; C6-C7-S8-C9 117°,1.50
5,C1-C2-C3-O4 4°; C2-C3-O4-C5 -161°; C3-O4-C5-C6 -111°; O4-C5-C6-C7 1°; C6-C7-S8-C9 118°,2.60